Distorted molecules: calculated positions (Å), displacements from the relaxed shape (Å), forces (eV/Å, ±0.009) and work on the way back, half of force times distance (eV); atoms in the order of the SMILES, hydrogens last

C#C/C=C/C=C\C=C\c1ccco1:

23
positions, displacements, forces, work
C 3.142 3.120 -3.583 -0.010 0.005 0.019 3.412 3.378 -0.113 0.010
C 2.343 2.281 -3.572 0.060 0.006 0.019 -5.318 -4.911 -0.236 0.177
C 1.262 1.294 -3.630 0.003 0.004 -0.020 0.543 0.323 1.635 0.015
C 0.706 0.754 -2.503 -0.019 0.001 -0.009 1.261 0.839 0.490 0.014
C -0.295 -0.267 -2.497 0.023 -0.023 0.044 -0.128 0.745 -4.789 0.115
C -0.889 -0.829 -1.482 0.016 0.000 -0.010 -2.218 -2.041 1.465 0.025
C -0.589 -0.567 -0.121 0.014 0.005 -0.035 -1.108 -1.339 2.788 0.060
C -1.232 -1.248 0.923 0.010 -0.039 0.005 0.629 1.262 -1.271 0.025
C -0.978 -0.971 2.329 0.011 0.031 0.013 -0.763 -1.019 -0.880 0.026
C -1.560 -1.543 3.438 -0.020 0.018 0.005 2.079 1.607 -0.081 0.007
C -0.831 -0.942 4.553 0.055 0.022 0.000 -2.210 -1.639 0.196 0.079
C 0.028 -0.089 4.024 0.016 0.001 -0.011 0.734 0.612 -0.702 -0.010
O -0.008 -0.082 2.658 0.025 0.015 -0.019 -0.345 -0.184 0.452 0.010
H 3.883 3.844 -3.645 -0.033 -0.007 -0.041 0.650 0.659 0.060 0.014
H 0.881 0.961 -4.569 -0.023 -0.008 0.012 0.077 -0.003 -0.654 0.005
H 1.076 1.105 -1.520 -0.016 0.018 0.013 -0.155 -0.194 -0.728 0.005
H -0.688 -0.546 -3.543 -0.039 -0.005 -0.014 0.738 0.362 1.609 0.027
H -1.724 -1.571 -1.687 -0.045 -0.006 -0.025 1.195 0.933 0.331 0.034
H 0.155 0.161 0.173 -0.006 0.010 0.007 0.021 -0.009 -0.180 0.001
H -2.031 -1.978 0.700 -0.020 -0.039 0.010 0.585 0.421 0.158 0.013
H -2.299 -2.288 3.408 0.018 0.017 -0.037 -0.716 -0.641 0.180 0.015
H -1.047 -1.144 5.592 0.011 0.012 -0.004 0.298 0.196 -0.109 -0.003
H 0.705 0.580 4.463 -0.020 -0.002 -0.013 0.742 0.648 0.375 0.011

Sum of the work: 0.672 eV. Energy above the relaxed shape: 0.679 eV

NCC1=C[C@@H]1c1ccc(N)cc1:

24
positions, displacements, forces, work
N 1.833 -0.442 -3.847 0.000 0.000 0.000 4.066 2.078 -0.889 0.000
C 0.984 0.390 -3.006 0.000 0.000 0.000 0.359 0.220 0.129 0.000
C 1.484 0.633 -1.633 0.000 0.000 0.000 -0.023 0.013 0.051 0.000
C 2.376 0.465 -0.707 0.000 0.000 0.000 -0.012 -0.014 -0.029 0.000
C 1.132 1.203 -0.281 0.000 0.000 0.000 0.008 0.034 -0.014 0.000
C 0.096 0.554 0.573 0.000 0.000 0.000 -0.020 0.002 0.022 0.000
C -0.738 1.328 1.378 0.000 0.000 0.000 0.020 -0.010 -0.011 0.000
C -1.717 0.750 2.177 0.000 0.000 0.000 0.005 -0.026 -0.011 0.000
C -1.891 -0.634 2.192 0.000 0.000 0.000 -0.008 0.028 0.025 0.000
N -2.916 -1.219 2.946 0.000 0.000 0.000 0.007 -0.021 -0.016 0.000
C -1.061 -1.417 1.389 0.000 0.000 0.000 0.018 -0.033 -0.030 0.000
C -0.085 -0.830 0.596 0.000 0.000 0.000 -0.013 0.010 0.010 0.000
H 3.031 0.094 -3.938 0.276 0.124 -0.021 -4.764 -2.233 0.670 0.803
H 1.959 -1.348 -3.415 0.000 0.000 0.000 0.384 0.042 0.135 0.000
H 0.833 1.351 -3.500 0.000 0.000 0.000 0.000 -0.003 -0.004 0.000
H -0.004 -0.068 -2.937 0.000 0.000 0.000 0.005 -0.116 -0.052 0.000
H 3.304 0.043 -0.369 0.000 0.000 0.000 -0.016 0.010 -0.008 0.000
H 1.189 2.281 -0.145 0.000 0.000 0.000 -0.002 -0.024 0.000 0.000
H -0.619 2.404 1.384 0.000 0.000 0.000 0.000 0.000 -0.004 0.000
H -2.353 1.375 2.790 0.000 0.000 0.000 -0.012 0.009 0.009 0.000
H -3.200 -0.670 3.739 0.000 0.000 0.000 -0.001 0.012 0.018 0.000
H -2.724 -2.169 3.221 0.000 0.000 0.000 -0.004 0.007 -0.006 0.000
H -1.186 -2.493 1.384 0.000 0.000 0.000 0.002 0.018 0.003 0.000
H 0.550 -1.459 -0.015 0.000 0.000 0.000 0.002 -0.007 0.001 0.000

Sum of the work: 0.803 eV. Energy above the relaxed shape: 1.105 eV